Isomers, calculated (isolated molecules, 298.15 K, from a machine-learned potential, ±0.2 kcal/mol)

**C9H14O**

| isomer | relative enthalpy (kcal/mol) |
| --- | --- |
| C#C[C@@H]1CCC[C@H](CC)O1 | 0.3 |
| C#C[C@@H]1CCC[C@@H](CC)O1 | 0.0 |

**C9H10N2O2**

| isomer | relative enthalpy (kcal/mol) |
| --- | --- |
| NC(=O)[C@@H]1O[C@@H]1c1ccc(N)cc1 | 1.5 |
| NC(=O)[C@@H]1O[C@H]1c1ccc(N)cc1 | 0.0 |

**C11H17N3O2S2**

| isomer | relative enthalpy (kcal/mol) |
| --- | --- |
| O=S(=O)(Nc1ccsn1)[C@@H]1CC[C@@H]2NCC[C@H]2C1 | 1.7 |
| O=S(=O)(Nc1ccsn1)[C@@H]1CC[C@@H]2NCC[C@@H]2C1 | 0.5 |
| O=S(=O)(Nc1ccsn1)[C@@H]1CC[C@H]2NCC[C@@H]2C1 | 0.2 |
| O=S(=O)(Nc1ccsn1)[C@@H]1CC[C@H]2NCC[C@H]2C1 | 0.0 |

**C17H25NO3S2**

| isomer | relative enthalpy (kcal/mol) |
| --- | --- |
| COc1cc(S[C@@H]2C[C@H](SC)CCC[C@]2(C)C(N)=O)ccc1O | 3.1 |
| COc1cc(S[C@@H]2C[C@@H](SC)CCC[C@]2(C)C(N)=O)ccc1O | 2.8 |
| COc1cc(S[C@@H]2C[C@@H](SC)CCC[C@@]2(C)C(N)=O)ccc1O | 2.1 |
| COc1cc(S[C@@H]2C[C@H](SC)CCC[C@@]2(C)C(N)=O)ccc1O | 0.0 |

**C8H12O2**

| isomer | relative enthalpy (kcal/mol) |
| --- | --- |
| C/C(=C/CC(=O)O)C1CC1 | 0.4 |
| C/C(=C\CC(=O)O)C1CC1 | 0.0 |

**C7H12O4**

| isomer | relative enthalpy (kcal/mol) |
| --- | --- |
| CO/C=C\C(=O)OCCCO | 7.3 |
| CO/C=C/C(=O)OCCCO | 0.0 |